Calculated conformers (isolated molecules, atoms numbered as in the SMILES, hydrogens last, ±0.1 kcal/mol)

**C=C(C)[C@H]1C(=O)N[C@H]1O**

conformer: shape | ΔE (kcal/mol)
1: C1-C2-C4-C5 -2°; N7-C8-O9-H18 62° | 0.00
2: C1-C2-C4-C5 -149°; N7-C8-O9-H18 71° | 2.47
3: C1-C2-C4-C5 -155°; N7-C8-O9-H18 74° | 2.50
4: C1-C2-C4-C5 160°; N7-C8-O9-H18 153° | 3.42

18
C=C(C)[C@H]1C(=O)N[C@H]1O conformer 1, 0.00 kcal/mol
C -1.168 0.452 1.449
C -0.392 -0.434 0.819
C 0.428 -1.461 1.542
C -0.248 -0.437 -0.670
C -1.065 0.579 -1.486
O -2.229 0.755 -1.724
N 0.074 1.229 -1.888
C 1.006 0.338 -1.213
O 1.849 0.942 -0.290
H -1.239 0.452 2.528
H -1.774 1.163 0.905
H 0.130 -2.465 1.237
H 1.485 -1.347 1.297
H 0.308 -1.376 2.619
H -0.326 -1.446 -1.074
H 0.216 1.957 -2.569
H 1.645 -0.227 -1.886
H 1.299 1.327 0.402

18
C=C(C)[C@H]1C(=O)N[C@H]1O conformer 2, 2.47 kcal/mol
C 1.845 -0.828 -0.314
C 0.512 -0.795 -0.413
C -0.322 -2.041 -0.410
C -0.226 0.504 -0.590
C -1.642 0.605 0.010
O -2.700 0.071 -0.189
N -1.253 1.607 0.859
C 0.112 1.712 0.352
O 1.114 1.583 1.300
H 2.442 0.073 -0.337
H 2.364 -1.772 -0.218
H -0.930 -2.099 -1.313
H 0.309 -2.925 -0.350
H -1.021 -2.044 0.426
H -0.243 0.792 -1.641
H -1.804 2.245 1.410
H 0.305 2.647 -0.169
H 1.139 0.665 1.589

18
C=C(C)[C@H]1C(=O)N[C@H]1O conformer 3, 2.50 kcal/mol
C 0.989 1.229 -1.335
C 0.218 0.968 -0.275
C -0.958 1.823 0.093
C 0.522 -0.200 0.627
C -0.653 -0.788 1.428
O -1.346 -0.414 2.336
N -0.593 -1.966 0.731
C 0.614 -1.625 -0.022
O 0.527 -1.756 -1.396
H 1.842 0.612 -1.583
H 0.783 2.079 -1.970
H -1.884 1.248 0.059
H -0.865 2.188 1.116
H -1.044 2.671 -0.583
H 1.367 0.023 1.278
H -1.001 -2.862 0.944
H 1.482 -2.201 0.288
H -0.001 -1.027 -1.738

18
C=C(C)[C@H]1C(=O)N[C@H]1O conformer 4, 3.42 kcal/mol
C 1.135 0.999 -1.678
C 0.322 0.190 -0.992
C 0.181 -1.270 -1.300
C -0.474 0.731 0.157
C -1.716 -0.061 0.615
O -2.778 -0.348 0.136
N -1.150 -0.306 1.840
C 0.073 0.416 1.588
O 1.197 -0.417 1.666
H 1.741 0.623 -2.491
H 1.200 2.055 -1.454
H -0.848 -1.493 -1.583
H 0.412 -1.872 -0.420
H 0.842 -1.563 -2.113
H -0.698 1.788 0.025
H -1.522 -0.718 2.679
H 0.203 1.293 2.226
H 1.880 -0.046 1.099

**C=C(C)[C@H]1C(=O)N[C@@H]1O**

1: C1-C2-C4-C5 -117°; N7-C8-O9-H18 -51° | 0.00
2: C1-C2-C4-C5 138°; N7-C8-O9-H18 161° | 1.41
3: C1-C2-C4-C5 9°; N7-C8-O9-H18 161° | 1.67
4: C1-C2-C4-C5 -51°; N7-C8-O9-H18 160° | 3.23
5: C1-C2-C4-C5 -170°; N7-C8-O9-H18 93° | 3.39

18
C=C(C)[C@H]1C(=O)N[C@@H]1O conformer 1, 0.00 kcal/mol
C 0.666 -1.894 -0.466
C 0.916 -0.612 -0.192
C 2.237 0.036 -0.480
C -0.092 0.295 0.443
C -0.556 1.500 -0.406
O -0.023 2.357 -1.055
N -1.875 1.187 -0.183
C -1.597 -0.078 0.492
O -2.213 -0.247 1.727
H -0.280 -2.361 -0.236
H 1.426 -2.516 -0.918
H 2.917 -0.662 -0.963
H 2.699 0.384 0.447
H 2.103 0.910 -1.116
H 0.260 0.629 1.423
H -2.695 1.493 -0.681
H -1.863 -0.949 -0.099
H -2.027 0.529 2.264

18
C=C(C)[C@H]1C(=O)N[C@@H]1O conformer 2, 1.41 kcal/mol
C 1.759 0.153 -1.588
C 0.888 0.413 -0.610
C 0.543 1.811 -0.189
C 0.222 -0.698 0.135
C 0.091 -0.524 1.665
O 0.844 -0.335 2.580
N -1.276 -0.608 1.587
C -1.338 -0.752 0.155
O -1.921 -1.975 -0.210
H 2.012 -0.863 -1.858
H 2.244 0.952 -2.131
H 1.054 2.543 -0.809
H -0.531 1.995 -0.259
H 0.829 1.974 0.851
H 0.626 -1.672 -0.133
H -1.997 -0.576 2.289
H -1.832 0.076 -0.356
H -2.215 -1.913 -1.121

18
C=C(C)[C@H]1C(=O)N[C@@H]1O conformer 3, 1.67 kcal/mol
C 1.337 -0.270 -1.676
C 0.199 -0.446 -1.002
C -1.124 -0.645 -1.682
C 0.147 -0.460 0.492
C 1.410 -0.065 1.276
O 2.551 -0.435 1.329
N 0.739 0.956 1.900
C -0.505 0.773 1.197
O -1.560 0.519 2.085
H 2.284 -0.161 -1.166
H 1.338 -0.257 -2.757
H -1.020 -0.614 -2.764
H -1.839 0.126 -1.386
H -1.557 -1.606 -1.401
H -0.305 -1.376 0.876
H 1.051 1.678 2.527
H -0.756 1.591 0.518
H -2.389 0.690 1.633

18
C=C(C)[C@H]1C(=O)N[C@@H]1O conformer 4, 3.23 kcal/mol
C -0.043 1.373 1.329
C -0.748 0.512 0.592
C -2.203 0.245 0.834
C -0.113 -0.240 -0.542
C 0.673 0.595 -1.578
O 0.420 1.492 -2.332
N 1.834 -0.072 -1.277
C 1.251 -0.954 -0.297
O 1.339 -2.293 -0.709
H 1.000 1.578 1.121
H -0.499 1.910 2.148
H -2.580 0.828 1.672
H -2.785 0.495 -0.054
H -2.373 -0.813 1.040
H -0.810 -0.921 -1.028
H 2.751 -0.049 -1.692
H 1.648 -0.829 0.712
H 1.239 -2.857 0.060

**CS(=O)(=O)COc1cnon1**

1: C1-S2-C5-O6 70°; S2-C5-O6-C7 -97°; C5-O6-C7-C8 -178° | 0.00
2: C1-S2-C5-O6 108°; S2-C5-O6-C7 -79°; C5-O6-C7-C8 176° | 0.33
3: C1-S2-C5-O6 -61°; S2-C5-O6-C7 -179°; C5-O6-C7-C8 178° | 0.59
4: C1-S2-C5-O6 -65°; S2-C5-O6-C7 -95°; C5-O6-C7-C8 170° | 0.61
5: C1-S2-C5-O6 -57°; S2-C5-O6-C7 -94°; C5-O6-C7-C8 28° | 1.82

17
CS(=O)(=O)COc1cnon1 conformer 1, 0.00 kcal/mol
C 0.827 1.850 -0.190
S -0.176 1.325 -1.540
O -1.491 1.855 -1.357
O 0.545 1.540 -2.759
C -0.277 -0.466 -1.408
O -1.049 -0.904 -0.305
C -0.377 -1.222 0.804
C -0.975 -1.715 1.995
N -0.033 -1.925 2.862
O 1.137 -1.575 2.248
N 0.910 -1.134 0.963
H 1.784 1.337 -0.226
H 0.308 1.654 0.744
H 0.954 2.920 -0.336
H 0.730 -0.879 -1.397
H -0.808 -0.754 -2.312
H -2.009 -1.907 2.215

17
CS(=O)(=O)COc1cnon1 conformer 2, 0.33 kcal/mol
C 1.181 1.736 0.878
S -0.328 1.035 1.462
O -0.039 -0.212 2.100
O -1.056 2.068 2.138
C -1.310 0.670 -0.028
O -1.396 -0.711 -0.300
C -0.338 -1.266 -0.891
C -0.196 -2.654 -1.164
N 0.938 -2.831 -1.768
O 1.512 -1.595 -1.877
N 0.705 -0.625 -1.325
H 1.767 1.929 1.774
H 0.962 2.668 0.364
H 1.678 1.025 0.228
H -0.907 1.231 -0.871
H -2.313 0.999 0.221
H -0.860 -3.468 -0.941

17
CS(=O)(=O)COc1cnon1 conformer 3, 0.59 kcal/mol
C -0.637 2.462 0.595
S -1.694 1.067 0.802
O -2.206 1.059 2.138
O -2.569 0.991 -0.324
C -0.565 -0.316 0.736
O 0.070 -0.304 -0.533
C 0.925 -1.312 -0.723
C 1.661 -1.552 -1.915
N 2.388 -2.611 -1.730
O 2.126 -3.038 -0.459
N 1.211 -2.220 0.162
H -0.144 2.390 -0.370
H 0.075 2.497 1.414
H -1.292 3.331 0.625
H -1.175 -1.209 0.876
H 0.157 -0.227 1.546
H 1.668 -1.008 -2.841

17
CS(=O)(=O)COc1cnon1 conformer 4, 0.61 kcal/mol
C -1.739 0.166 -1.917
S -0.106 0.754 -1.600
O -0.192 1.812 -0.641
O 0.576 0.930 -2.846
C 0.681 -0.649 -0.806
O 0.065 -0.919 0.439
C 0.646 -0.364 1.514
C 0.077 -0.338 2.813
N 0.923 0.240 3.611
O 2.001 0.575 2.841
N 1.819 0.191 1.535
H -1.693 -0.667 -2.612
H -2.199 -0.117 -0.975
H -2.271 1.003 -2.363
H 0.550 -1.521 -1.441
H 1.735 -0.392 -0.710
H -0.872 -0.704 3.159

**O=C[C@H](/C=C/c1cccs1)B(O)O**

1: O1-C2-C3-C4 171°; C2-C3-C4-C5 111°; C4-C5-C6-C7 179°; C2-C3-B11-O12 -30°; C3-B11-O12-H21 5°; hydrogen bond O12-H···O1 1.94 Å | 0.00
2: O1-C2-C3-C4 180°; C2-C3-C4-C5 137°; C4-C5-C6-C7 178°; C2-C3-B11-O12 -34°; C3-B11-O12-H21 4°; hydrogen bond O12-H···O1 2.00 Å | 0.74
3: O1-C2-C3-C4 -137°; C2-C3-C4-C5 123°; C4-C5-C6-C7 179°; C2-C3-B11-O12 51°; C3-B11-O12-H21 178° | 3.08

**O=C[C@H](/C=C\c1cccs1)B(O)O**

1: O1-C2-C3-C4 13°; C2-C3-C4-C5 166°; C4-C5-C6-C7 177°; C2-C3-B11-O12 123°; C3-B11-O12-H21 4° | 0.00
2: O1-C2-C3-C4 163°; C2-C3-C4-C5 131°; C4-C5-C6-C7 40°; C2-C3-B11-O12 162°; C3-B11-O12-H21 178°; hydrogen bond O13-H···O1 1.89 Å | 0.66
3: O1-C2-C3-C4 14°; C2-C3-C4-C5 165°; C4-C5-C6-C7 178°; C2-C3-B11-O12 119°; C3-B11-O12-H21 4° | 3.69

**CP(C)[C@H]1[C@H](O)CCCC[C@]1(F)[C@@H](Br)Oc1ccccc1**

1: C1-P2-C4-C5 150°; C4-C5-O6-H30 172°; C10-C11-C13-Br14 48°; C11-C13-O15-C16 157°; C13-O15-C16-C17 5° | 0.00
2: C1-P2-C4-C5 -40°; C4-C5-O6-H30 176°; C10-C11-C13-Br14 -65°; C11-C13-O15-C16 156°; C13-O15-C16-C17 -170° | 0.05
3: C1-P2-C4-C5 163°; C4-C5-O6-H30 51°; C10-C11-C13-Br14 51°; C11-C13-O15-C16 160°; C13-O15-C16-C17 3° | 1.44
4: C1-P2-C4-C5 144°; C4-C5-O6-H30 167°; C10-C11-C13-Br14 50°; C11-C13-O15-C16 157°; C13-O15-C16-C17 -173° | 1.54
5: C1-P2-C4-C5 75°; C4-C5-O6-H30 -75°; C10-C11-C13-Br14 -70°; C11-C13-O15-C16 157°; C13-O15-C16-C17 9° | 1.96